# Calculated proton affinities (isolated molecules, 298.15 K, ±0.5 kcal/mol)

## CSCOCOCc1cccs1

| ion formed | atom | proton affinity (kcal/mol) |
| --- | --- | --- |
| CSCOC[OH+]Cc1cccs1 | O | 204.8 |
| CSC[OH+]COCc1cccs1 | O | 203.9 |
| C[SH+]COCOCc1cccs1 | S | 202.8 |

## C[Si](C)(C)COCOCCCl

| ion formed | atom | proton affinity (kcal/mol) |
| --- | --- | --- |
| C[Si](C)(C)C[OH+]COCCCl | O | 206.6 |
| C[Si](C)(C)COC[OH+]CCCl | O | 194.8 |

## Cc1ccc(COCOCS(C)=O)cc1

| ion formed | atom | proton affinity (kcal/mol) |
| --- | --- | --- |
| Cc1ccc(COCOCS(C)=[OH+])cc1 | O | 226.4 |

## ClCCOCOCBr

| ion formed | atom | proton affinity (kcal/mol) |
| --- | --- | --- |
| ClCC[OH+]COCBr | O | 193.1 |
| ClCCOC[OH+]CBr | O | 190.3 |